Reaction enthalpies from bond strengths (computed, gas phase, 298.15 K, bond dissociation enthalpies in kcal/mol, ±0.5 kcal/mol)

C=Cc1nc(C(=O)O)co1 + hydrogen peroxide, OO → C=C(O)c1nc(C(=O)O)co1 + water, O: ΔH -68.0 kcal/mol
  broken: C-H in C=Cc1nc(C(=O)O)co1 108.3, O-O in hydrogen peroxide, OO 50.1
  formed: C-O in C=C(O)c1nc(C(=O)O)co1 107.8, H-O in water, O 118.6

C=Cc1nc(C(C)C)co1 + hydrogen, [H][H] → propane, CCC + C=Cc1ncco1: ΔH -3.3 kcal/mol
  broken: C-C in C=Cc1nc(C(C)C)co1 109.5, H-H in hydrogen, [H][H] 104.1
  formed: C-H in propane, CCC 98.4, C-H in C=Cc1ncco1 118.5

C=Cc1nc(CC)co1 + methane, C → propene, C=CC + CCc1cocn1: ΔH 10.2 kcal/mol
  broken: C-C in C=Cc1nc(CC)co1 125.1, C-H in methane, C 104.7
  formed: C-C in propene, C=CC 101.1, C-H in CCc1cocn1 118.5